Conformers, calculated (gas phase, atoms numbered as in the SMILES, hydrogens last, from a machine-learned potential, ±0.4 kJ/mol):

**COc1ccc([C@@H]2C[N@@]2Oc2ccccc2)cc1**

| conformer | shape | energy above the lowest (kJ/mol) |
| --- | --- | --- |
| 1 | C1-O2-C3-C4 180°; C5-C6-C7-C8 -143°; C8-N9-O10-C11 157°; N9-O10-C11-C12 177° | 0.00 |
| 2 | C1-O2-C3-C4 1°; C5-C6-C7-C8 94°; C8-N9-O10-C11 -97°; N9-O10-C11-C12 -177° | 6.28 |

**COc1ccc([C@@H]2C[N@]2Oc2ccccc2)cc1**

| conformer | shape | energy above the lowest (kJ/mol) |
| --- | --- | --- |
| 1 | C1-O2-C3-C4 -1°; C5-C6-C7-C8 177°; C8-N9-O10-C11 -156°; N9-O10-C11-C12 174° | 0.00 |
| 2 | C1-O2-C3-C4 178°; C5-C6-C7-C8 -2°; C8-N9-O10-C11 -156°; N9-O10-C11-C12 173° | 0.02 |
| 3 | C1-O2-C3-C4 179°; C5-C6-C7-C8 -177°; C8-N9-O10-C11 -157°; N9-O10-C11-C12 178° | 0.30 |
| 4 | C1-O2-C3-C4 180°; C5-C6-C7-C8 -180°; C8-N9-O10-C11 -156°; N9-O10-C11-C12 178° | 0.31 |

**CS/C=C/C=N/CC#N**

| conformer | shape | energy above the lowest (kJ/mol) |
| --- | --- | --- |
| 1 | C1-S2-C3-C4 -179°; C3-C4-C5-N6 180°; C5-N6-C7-C8 -120° | 0.00 |
| 2 | C1-S2-C3-C4 169°; C3-C4-C5-N6 180°; C5-N6-C7-C8 119° | 0.05 |
| 3 | C1-S2-C3-C4 -174°; C3-C4-C5-N6 5°; C5-N6-C7-C8 122° | 6.77 |
| 4 | C1-S2-C3-C4 -180°; C3-C4-C5-N6 -180°; C5-N6-C7-C8 -179° | 7.01 |

**CS/C=C/C=N\CC#N**

| conformer | shape | energy above the lowest (kJ/mol) |
| --- | --- | --- |
| 1 | C1-S2-C3-C4 177°; C3-C4-C5-N6 -178°; C5-N6-C7-C8 -71° | 0.00 |
| 2 | C1-S2-C3-C4 180°; C3-C4-C5-N6 -180°; C5-N6-C7-C8 -180° | 2.60 |

**CS/C=C\C=N/CC#N**

| conformer | shape | energy above the lowest (kJ/mol) |
| --- | --- | --- |
| 1 | C1-S2-C3-C4 167°; C3-C4-C5-N6 173°; C5-N6-C7-C8 72° | 0.00 |
| 2 | C1-S2-C3-C4 179°; C3-C4-C5-N6 180°; C5-N6-C7-C8 -179° | 3.27 |

**N#C[C@@H]1CC[C@@H]2CCC[C@@H](CS[C@@H]3CCCCN3)[C@H]2CC1**

| conformer | shape | energy above the lowest (kJ/mol) |
| --- | --- | --- |
| 1 | C9-C10-C11-S12 -61°; C10-C11-S12-C13 -104°; C11-S12-C13-C14 61° | 0.00 |
| 2 | C9-C10-C11-S12 -63°; C10-C11-S12-C13 -176°; C11-S12-C13-C14 -175° | 8.64 |
| 3 | C9-C10-C11-S12 -133°; C10-C11-S12-C13 70°; C11-S12-C13-C14 -177° | 11.59 |
| 4 | C9-C10-C11-S12 -66°; C10-C11-S12-C13 -101°; C11-S12-C13-C14 -177° | 12.59 |
| 5 | C9-C10-C11-S12 -53°; C10-C11-S12-C13 -63°; C11-S12-C13-C14 -68° | 17.74 |